## Geometry, computed (gas phase, Å, at the energy minimum)

28
C9H15NO3
C 0.1560 1.0799 -0.6031
H 2.7030 -1.4771 1.0042
H 0.4094 -1.6365 0.0910
C -0.2325 0.3289 0.6766
O -2.0870 -0.4080 2.9094
C -2.1867 -0.8142 1.7856
H 0.3602 -1.3837 1.8351
H 1.8782 2.0931 0.1340
H 3.5488 0.3787 -0.4398
H -2.6736 -2.1114 0.5324
H 2.3298 -0.5759 -1.2727
H 1.8946 1.8467 -1.6032
H -2.2460 0.9643 -1.7265
O -2.0327 -0.7159 -0.5933
C 2.4909 0.1136 -0.4422
C 0.6247 -0.9185 0.8840
N -0.2441 0.2497 -1.7394
H -2.2987 0.9398 0.6041
C -1.6678 0.0247 -1.7393
H -1.9518 -0.5679 -2.6044
H 0.0401 0.6752 -2.6129
H 2.3391 0.0909 1.7029
C 2.1098 -0.5730 0.8636
C 1.6496 1.3678 -0.6514
H -0.0984 1.0017 1.5276
O -2.6982 -2.0150 1.4962
C -1.7243 0.0052 0.5925
H -0.3924 2.0367 -0.6109
SMILES: O=C(O)[C@@H]1OCN[C@@H]2CCCC[C@@H]21

28
C9H15NO3
C 1.1571 0.1679 0.0075
O -3.1369 0.4118 1.8029
C -0.3722 0.0907 -0.0179
C 1.2870 -2.0904 -1.0640
H -3.8543 1.7526 0.1180
H 2.8403 -0.5713 -1.0885
H -1.9247 -1.4181 0.0663
C -2.4236 1.0375 1.0625
H -0.5170 -1.7677 1.0487
H 1.6852 -2.5484 -0.1539
H 1.2933 3.3598 0.9460
H 1.4364 -0.1950 -2.0817
H 1.4970 -0.2694 0.9560
C 1.0069 2.3159 1.0258
N 1.6372 1.5467 -0.0058
C -0.8353 -1.3580 0.0845
C -0.2359 -2.1880 -1.0474
H 1.6932 -2.6545 -1.9040
H 1.3277 1.9165 1.9939
H -0.7142 0.5166 -0.9685
O -2.8915 1.8077 0.0670
C -0.9140 0.9895 1.0978
H 1.4393 1.9664 -0.9073
H -0.6298 -1.8256 -2.0014
C 1.7528 -0.6390 -1.1313
O -0.4184 2.3071 0.9747
H -0.6398 0.5676 2.0725
H -0.5457 -3.2291 -0.9524
SMILES: O=C(O)[C@@H]1OCN[C@@H]2CCCC[C@H]21